Calculated positions (Å), a molecule relaxed and distorted. Atoms in the order of the SMILES, hydrogens last

# CO/C=C\c1ccccc1

Relaxed:
Positions:
C1 1.036 1.206 3.283
O2 0.749 0.609 2.028
C3 -0.436 -0.049 1.991
C4 -0.997 -0.525 0.870
C5 -0.528 -0.435 -0.511
C6 -1.329 -0.992 -1.516
C7 -0.953 -0.938 -2.850
C8 0.240 -0.323 -3.213
C9 1.049 0.232 -2.227
C10 0.674 0.179 -0.890
H11 2.043 1.601 3.217
H12 0.987 0.467 4.084
H13 0.338 2.017 3.492
H14 -0.919 -0.194 2.950
H15 -1.932 -1.047 1.022
H16 -2.260 -1.471 -1.240
H17 -1.590 -1.376 -3.606
H18 0.539 -0.280 -4.251
H19 1.980 0.709 -2.499
H20 1.311 0.613 -0.136

1.274 eV higher:
Positions:
C1 0.997 1.219 3.247
O2 0.699 0.678 2.031
C3 -0.394 -0.013 2.028
C4 -0.972 -0.488 0.812
C5 -0.550 -0.433 -0.494
C6 -1.281 -0.973 -1.453
C7 -0.980 -0.982 -2.823
C8 0.242 -0.233 -3.187
C9 1.075 0.329 -2.194
C10 0.583 0.255 -0.911
H11 2.040 1.632 3.195
H12 0.994 0.536 4.097
H13 0.339 2.047 3.490
H14 -0.833 -0.223 2.969
H15 -1.881 -1.038 0.989
H16 -2.260 -1.448 -1.225
H17 -1.629 -1.409 -3.621
H18 0.604 -0.243 -4.238
H19 2.035 0.743 -2.556
H20 1.308 0.555 -0.109